Electron affinities of radicals, computed (gas phase, 298.15 K, from a machine-learned potential, ±0.5 kcal/mol)

radical: anion, electron affinity (kcal/mol)
[CH2]C(=O)C1CCOCN1: [CH2-]C(=O)C1CCOCN1, 49.7
CC(=O)C1CCOC[N]1: CC(=O)C1CCOC[N-]1, 39.9
[O]B(O)C=CC1CC1: [O-]B(O)C=CC1CC1, 72.0
C[CH]S(=O)(=O)NCOC: C[CH-]S(=O)(=O)NCOC, 45.9
CCS(=O)(=O)[N]COC: CCS(=O)(=O)[N-]COC, 73.1
O=C([CH]O)CC1CC1: O=C([CH-]O)CC1CC1, 34.7
[O]CC(=O)CC1CC1: O=C(C[O-])CC1CC1, 53.5
O=C([CH]C1CC1)CO: O=C([CH-]C1CC1)CO, 45.2
[O]P(=O)(O)OCCCl: O=P([O-])(O)OCCCl, 106.2
[NH]S(=O)(=O)CC=O: [NH-]S(=O)(=O)CC=O, 84.7
NS(=O)(=O)[CH]C=O: NS(=O)(=O)[CH-]C=O, 76.4
C=CCCC([NH])(N)C#N: C=CCCC([NH-])(N)C#N, 46.4
C=C[CH]C(=O)OC=C: C=C[CH-]C(=O)OC=C, 47.3
COC1CCC([O])C1: COC1CCC([O-])C1, 47.3
CN(C)CC=C[NH]: CN(C)CC=C[NH-], 30.0